Calculated positions (Å), relaxed molecules. Atoms in the order of the SMILES, hydrogens last

C=CC/C=C/c1ccc(C(F)(F)F)cc1:

atom x y z
C1 -3.699 3.130 2.003
C2 -3.340 1.916 1.591
C3 -2.965 1.579 0.176
C4 -1.539 1.121 0.082
C5 -1.174 -0.099 -0.325
C6 0.202 -0.599 -0.429
C7 1.289 0.041 0.174
C8 2.577 -0.452 0.029
C9 2.798 -1.601 -0.724
C10 4.178 -2.167 -0.859
F11 4.390 -3.173 0.003
F12 4.393 -2.663 -2.083
F13 5.124 -1.252 -0.627
C14 1.730 -2.262 -1.318
C15 0.444 -1.763 -1.165
H16 -3.757 3.962 1.312
H17 -3.948 3.323 3.036
H18 -3.286 1.102 2.306
H19 -3.113 2.463 -0.448
H20 -3.617 0.791 -0.206
H21 -0.788 1.845 0.377
H22 -1.949 -0.792 -0.637
H23 1.129 0.926 0.773
H24 3.408 0.055 0.496
H25 1.902 -3.155 -1.901
H26 -0.386 -2.276 -1.632

Angles: C1–C2–C3 124°, C2–C3–C4 111°, C3–C4–C5 124°, C4–C5–C6 126°, C5–C6–C7 123°, C5–C6–C15 119°, C7–C6–C15 118°, C6–C7–C8 121°, C7–C8–C9 120°, C8–C9–C10 120°, C8–C9–C14 120°, C10–C9–C14 119°, C9–C10–F11 112°, C9–C10–F12 112°, C9–C10–F13 112°, F11–C10–F12 107°, F11–C10–F13 107°, F12–C10–F13 107°, C9–C14–C15 120°, C6–C15–C14 121°

C=C[C@@H](S)S/C=C/C(=O)O:

atom x y z
C1 -0.950 0.270 -2.462
C2 -0.988 -0.852 -1.744
C3 -1.767 -0.984 -0.484
S4 -2.987 -2.323 -0.538
S5 -0.701 -1.301 0.964
C6 0.364 0.064 0.891
C7 1.285 0.345 1.823
C8 2.138 1.526 1.636
O9 2.089 2.302 0.713
O10 3.017 1.665 2.652
H11 -1.505 1.148 -2.159
H12 -0.369 0.336 -3.369
H13 -0.422 -1.726 -2.046
H14 -2.352 -0.083 -0.295
H15 -2.098 -3.299 -0.765
H16 0.280 0.712 0.026
H17 1.434 -0.256 2.707
H18 3.531 2.457 2.452

Angles: C1–C2–C3 123°, C2–C3–S4 113°, C2–C3–S5 112°, S4–C3–S5 107°, C3–S5–C6 101°, S5–C6–C7 124°, C6–C7–C8 119°, C7–C8–O9 126°, C7–C8–O10 111°, O9–C8–O10 122°